Electron affinities of radicals (computed, isolated molecules, 298.15 K, from a machine-learned potential, ±2 kJ/mol)

| radical | anion | electron affinity (kJ/mol) |
| --- | --- | --- |
| COC(=O)[CH]C(C)(OC)OC | COC(=O)[CH-]C(C)(OC)OC | 190.9 |